**Reaction enthalpies from bond strengths (computed, gas phase, 298.15 K, bond dissociation enthalpies in kcal/mol, from a machine-learned potential, ±0.6 kcal/mol)**

CC(=O)Oc1cc2ccc(O)cc2o1 + hydrogen sulfide (S) -> methanethiol (CS) + O=COc1cc2ccc(O)cc2o1
Broken: C-C in CC(=O)Oc1cc2ccc(O)cc2o1 95.7, S-H in hydrogen sulfide (S) 90.9
Formed: C-S in methanethiol (CS) 74.4, C-H in O=COc1cc2ccc(O)cc2o1 99.8
ΔH = 186.6 - 174.2 = 12.4 kcal/mol

CC(=O)Oc1cc2ccc(S(C)(=O)=O)cc2o1 + hydrogen peroxide (OO) -> CC(=O)Oc1cc2ccc(O)cc2o1 + CS(=O)(=O)O
Broken: C-S in CC(=O)Oc1cc2ccc(S(C)(=O)=O)cc2o1 84.1, O-O in hydrogen peroxide (OO) 50.1
Formed: C-O in CC(=O)Oc1cc2ccc(O)cc2o1 110.9, S-O in CS(=O)(=O)O 90.4
ΔH = 134.2 - 201.3 = -67.1 kcal/mol

CC(=O)Oc1ccc2cc(C(C)=O)oc2c1 + hydrogen ([H][H]) -> CC(=O)c1cc2ccccc2o1 + acetic acid (CC(=O)O)
Broken: C-O in CC(=O)Oc1ccc2cc(C(C)=O)oc2c1 99.7, H-H in hydrogen ([H][H]) 104.1
Formed: C-H in CC(=O)c1cc2ccccc2o1 113.1, O-H in acetic acid (CC(=O)O) 109.3
ΔH = 203.8 - 222.4 = -18.6 kcal/mol

CC(=O)Oc1ccc2cc(C)oc2c1 + chloromethane (CCl) -> methane (C) + Cc1cc2ccc(OC(=O)CCl)cc2o1
Broken: H-C in CC(=O)Oc1ccc2cc(C)oc2c1 98.5, C-Cl in chloromethane (CCl) 83.6
Formed: H-C in methane (C) 104.7, C-Cl in Cc1cc2ccc(OC(=O)CCl)cc2o1 76.1
ΔH = 182.1 - 180.8 = 1.3 kcal/mol